Computed heats of reaction (gas phase, 298.15 K, machine-learned potential, ±3 kJ/mol)

reaction	reaction enthalpy (kJ/mol)	ΔG (kJ/mol)	log10 K
CC(C)(C)C1CCN([N+](=O)[O-])CC1 + chlorine (ClCl) → CC(C)(CCl)C1CCN([N+](=O)[O-])CC1 + hydrogen chloride (Cl)	-120.6	-118.8	20.8
CC(C)(C)C1CCN([N+](=O)[O-])CC1 + methane (C) → ethane (CC) + CC(C)C1CCN([N+](=O)[O-])CC1	17.0	8.7	-1.5
CC(C)(C)C1CCN([N+](=O)[O-])CC1 + chlorine (ClCl) → CC(C)(C)C1CCN([N+](=O)[O-])C(Cl)C1 + hydrogen chloride (Cl)	-133.8	-132.0	23.1
CC(C)(C)N1CCC(Br)CC1 + methane (C) → ethane (CC) + CC(C)N1CCC(Br)CC1	14.2	8.2	-1.4
CC(C)(C)N1CCC(Br)CC1 + ammonia (N) → CC(C)(C)N1CCC(N)CC1 + hydrogen bromide (Br)	23.9	26.3	-4.6
CC(C)(C)N1CCC(Br)CC1 → CC(C)(C)N1CC=CCC1 + hydrogen bromide (Br)	78.0	32.7	-5.7
CC(C)(C)N1CCC(Br)CC1 + chlorine (ClCl) → CC(C)(CCl)N1CCC(Br)CC1 + hydrogen chloride (Cl)	-115.8	-111.2	19.5
CC(C)(C)N1CCC(Br)CC1 + hydrogen chloride (Cl) → CC(C)(C)N1CCC(Cl)CC1 + hydrogen bromide (Br)	9.4	10.2	-1.8
CC(C)(C)N1CCC(Br)CC1 + chlorine (ClCl) → CC(C)(C)N1CCC(Br)CC1Cl + hydrogen chloride (Cl)	-153.0	-149.0	26.1
CC(C)(C)N1CCC(C(N)=O)CC1 + chlorine (ClCl) → CC(C)(CCl)N1CCC(C(N)=O)CC1 + hydrogen chloride (Cl)	-117.6	-113.0	19.8
CC(C)(C)N1CCC(C(N)=O)CC1 + methane (C) → CC1CCN(C(C)(C)C)CC1 + formamide (NC=O)	31.6	24.7	-4.3
CC(C)(C)N1CCC(C(N)=O)CC1 + water (O) → CC(C)(C)N1CCC(C(=O)O)CC1 + ammonia (N)	1.3	4.5	-0.8
CC(C)(C)N1CCC(C(N)=O)CC1 + chlorine (ClCl) → CC(C)(C)N1CCC(C(N)=O)CC1Cl + hydrogen chloride (Cl)	-159.0	-153.4	26.9
CC(C)(C)N1CCC(CN)CC1 + methane (C) → CC1CCN(C(C)(C)C)CC1 + methylamine (CN)	17.7	9.7	-1.7
CC(C)(C)N1CCC(CN)CC1 + chlorine (ClCl) → CC(C)(C)N1CCC(CN)CC1Cl + hydrogen chloride (Cl)	-157.7	-153.9	27.0
CC(C)(C)N1CCC(CN)CC1 + methane (C) → ethane (CC) + CC(C)N1CCC(CN)CC1	13.9	8.0	-1.4
CC(C)(C)N1CCC(CN)CC1 + chlorine (ClCl) → CC(C)(C)N1CCC(C(N)Cl)CC1 + hydrogen chloride (Cl)	-151.4	-147.2	25.8
CC(C)(C)N1CCC(CO)CC1 + chlorine (ClCl) → CC(C)(C)N1CCC(CO)C(Cl)C1 + hydrogen chloride (Cl)	-135.6	-132.7	23.2
CC(C)(C)N1CCC(CO)CC1 → C=C1CCN(C(C)(C)C)CC1 + water (O)	28.8	-17.3	3.0
CC(C)(C)N1CCC(CO)CC1 + methane (C) → CC1CCN(C(C)(C)C)CC1 + methanol (CO)	22.2	14.6	-2.6
CC(C)(C)N1CCC(CO)CC1 + chlorine (ClCl) → CC(C)(CCl)N1CCC(CO)CC1 + hydrogen chloride (Cl)	-117.1	-114.9	20.1
CC(C)(C)N1CCC(CO)CC1 → CC(C)(C)N1CCC(C=O)CC1 + hydrogen ([H][H])	72.5	36.9	-6.5
CC(C)(C)N1CCC(Cc2ccccc2)CC1 + chlorine (ClCl) → CC(C)(C)N1CCC(Cc2ccc(Cl)cc2)CC1 + hydrogen chloride (Cl)	-116.0	-112.1	19.6
CC(C)(C)N1CCC(Cc2ccccc2)CC1 + chlorine (ClCl) → CC(C)(C)N1CCC(Cc2ccccc2)CC1Cl + hydrogen chloride (Cl)	-147.1	-141.8	24.8
CC(C)(C)N1CCC(Cc2ccccc2)CC1 + nitric acid (O[N+](=O)[O-]) → CC(C)(C)N1CCC(Cc2cccc([N+](=O)[O-])c2)CC1 + water (O)	-122.8	-114.2	20.0
CC(C)(C)N1CCC(Cc2ccccc2)CC1 + chlorine (ClCl) → CC(C)(C)N1CCC(Cc2ccccc2)C(Cl)C1 + hydrogen chloride (Cl)	-136.0	-132.9	23.3
CC(C)(C)N1CCC(Cc2ccccc2)CC1 + methane (C) → CC1CCN(C(C)(C)C)CC1 + toluene (Cc1ccccc1)	14.1	0.2	-0.0
CC(C)(C)N1CCC(Cc2ccccc2)CC1 + chlorine (ClCl) → CC(C)(C)N1CCC(Cc2ccccc2Cl)CC1 + hydrogen chloride (Cl)	-126.6	-122.6	21.5
CC(C)(C)N1CCC(Cc2ccccc2)CC1 + nitric acid (O[N+](=O)[O-]) → CC(C)(C)N1CCC(Cc2ccccc2[N+](=O)[O-])CC1 + water (O)	-119.8	-111.5	19.5